**Conformers (computed, isolated molecules, atoms numbered as in the SMILES, hydrogens last, ±0.004 eV)**

CC(=O)N(O)[C@@H]1C[N@]1C(F)F:

conformer,shape,relative energy (eV)
1,C1-C2-N4-O5 173°; C2-N4-O5-H15 6°; C2-N4-C6-C7 153°; C7-N8-C9-F10 -151°; hydrogen bond O5-H···O3 1.86 Å,0.000
2,C1-C2-N4-O5 171°; C2-N4-O5-H15 7°; C2-N4-C6-C7 -78°; C7-N8-C9-F10 104°; hydrogen bond O5-H···O3 1.87 Å,0.037
3,C1-C2-N4-O5 -24°; C2-N4-O5-H15 137°; C2-N4-C6-C7 -66°; C7-N8-C9-F10 100°,0.043
4,C1-C2-N4-O5 10°; C2-N4-O5-H15 -112°; C2-N4-C6-C7 -177°; C7-N8-C9-F10 96°,0.068
5,C1-C2-N4-O5 170°; C2-N4-O5-H15 7°; C2-N4-C6-C7 -82°; C7-N8-C9-F10 -172°; hydrogen bond O5-H···O3 1.88 Å,0.087

CC(=O)N(O)c1cc(C(=O)c2nnn[nH]2)cc(C(C)C)c1:

conformer,shape,relative energy (eV)
1,C1-C2-N4-O5 -174°; C2-N4-O5-H25 -4°; C2-N4-C6-C7 50°; C7-C8-C9-O10 172°; C8-C9-C11-N12 -3°; hydrogen bond O5-H···O3 1.82 Å,0.000
2,C1-C2-N4-O5 -174°; C2-N4-O5-H25 -4°; C2-N4-C6-C7 45°; C7-C8-C9-O10 176°; C8-C9-C11-N12 -1°; hydrogen bond O5-H···O3 1.82 Å,0.001
3,C1-C2-N4-O5 174°; C2-N4-O5-H25 4°; C2-N4-C6-C7 -48°; C7-C8-C9-O10 -171°; C8-C9-C11-N12 4°; hydrogen bond O5-H···O3 1.82 Å,0.012
4,C1-C2-N4-O5 -173°; C2-N4-O5-H25 -4°; C2-N4-C6-C7 -123°; C7-C8-C9-O10 -2°; C8-C9-C11-N12 -2°; hydrogen bond O5-H···O3 1.84 Å,0.054
5,C1-C2-N4-O5 -12°; C2-N4-O5-H25 116°; C2-N4-C6-C7 154°; C7-C8-C9-O10 -169°; C8-C9-C11-N12 7°,0.118

CC(=O)N(O)c1ccc(C=O)cc1C(N)=O:

conformer,shape,relative energy (eV)
1,C1-C2-N4-O5 -14°; C2-N4-O5-H20 126°; C2-N4-C6-C7 45°; C8-C9-C10-O11 -179°; C12-C13-C14-N15 -33°; hydrogen bond O5-H···O16 1.72 Å,0.000
2,C1-C2-N4-O5 -172°; C2-N4-O5-H20 -13°; C2-N4-C6-C7 119°; C8-C9-C10-O11 0°; C12-C13-C14-N15 144°; hydrogen bond O5-H···O3 1.86 Å; hydrogen bond N15-H···O5 2.10 Å,0.045
3,C1-C2-N4-O5 -1°; C2-N4-O5-H20 99°; C2-N4-C6-C7 41°; C8-C9-C10-O11 179°; C12-C13-C14-N15 30°; hydrogen bond O5-H···O16 1.73 Å,0.049
4,C1-C2-N4-O5 0°; C2-N4-O5-H20 99°; C2-N4-C6-C7 41°; C8-C9-C10-O11 2°; C12-C13-C14-N15 32°; hydrogen bond O5-H···O16 1.75 Å,0.083
5,C1-C2-N4-O5 -172°; C2-N4-O5-H20 -12°; C2-N4-C6-C7 119°; C8-C9-C10-O11 178°; C12-C13-C14-N15 141°; hydrogen bond O5-H···O3 1.85 Å; hydrogen bond N15-H···O5 2.12 Å,0.085

CC(=O)N(O)c1ccncn1:

conformer,shape,relative energy (eV)
1,C1-C2-N4-O5 0°; C2-N4-O5-H15 -179°; C2-N4-C6-C7 -1°; hydrogen bond O5-H···N11 1.83 Å,0.000
2,C1-C2-N4-O5 180°; C2-N4-O5-H15 0°; C2-N4-C6-C7 180°; hydrogen bond O5-H···O3 1.80 Å,0.026

CC(=O)N(O)c1n[nH]nc1SC(=O)F:

conformer,shape,relative energy (eV)
1,C1-C2-N4-O5 170°; C2-N4-O5-H18 6°; C2-N4-C6-N7 -71°; N9-C10-S11-C12 128°; C10-S11-C12-O13 -1°; hydrogen bond O5-H···O3 1.86 Å,0.000
2,C1-C2-N4-O5 174°; C2-N4-O5-H18 3°; C2-N4-C6-N7 -51°; N9-C10-S11-C12 130°; C10-S11-C12-O13 175°; hydrogen bond O5-H···O3 1.86 Å,0.120
3,C1-C2-N4-O5 10°; C2-N4-O5-H18 -120°; C2-N4-C6-N7 153°; N9-C10-S11-C12 137°; C10-S11-C12-O13 1°,0.138

CC(=O)N(O)c1nc2c(nc1C(C)(C)C)CC2:

conformer,shape,relative energy (eV)
1,C1-C2-N4-O5 171°; C2-N4-O5-H21 3°; C2-N4-C6-N7 53°; N10-C11-C12-C13 120°; hydrogen bond O5-H···O3 1.86 Å,0.000
2,C1-C2-N4-O5 -176°; C2-N4-O5-H21 -2°; C2-N4-C6-N7 -42°; N10-C11-C12-C13 33°; hydrogen bond O5-H···O3 1.85 Å,0.011
3,C1-C2-N4-O5 17°; C2-N4-O5-H21 99°; C2-N4-C6-N7 -100°; N10-C11-C12-C13 68°; hydrogen bond O5-H···N7 2.09 Å,0.066